# Reaction thermochemistry (computed, gas phase, 298.15 K, ±0.7 kcal/mol)

reaction: type; ΔH (kcal/mol); Gibbs energy of reaction (kcal/mol); log10 K
- C=CC1=CCCC1C(=O)OC + Cl -> COC(=O)C1CCC=C1CCCl: addition of hydrogen chloride to the C=C bond; -11.5; -1.0; 0.7